Proton affinities, computed (gas phase, 298.15 K, machine-learned potential, ±0.4 kcal/mol)

Nc1nc(C=O)cs1:

| ion formed | atom | proton affinity (kcal/mol) |
| --- | --- | --- |
| Nc1[nH+]c(C=O)cs1 | N | 219.5 |
| Nc1nc(C=[OH+])cs1 | O | 208.9 |
| [NH3+]c1nc(C=O)cs1 | N | 193.0 |

Nc1nc(CO)cs1:

| ion formed | atom | proton affinity (kcal/mol) |
| --- | --- | --- |
| Nc1[nH+]c(CO)cs1 | N | 226.2 |
| [NH3+]c1nc(CO)cs1 | N | 200.7 |

Nc1nc(Cl)cs1:

| ion formed | atom | proton affinity (kcal/mol) |
| --- | --- | --- |
| Nc1[nH+]c(Cl)cs1 | N | 216.7 |
| [NH3+]c1nc(Cl)cs1 | N | 194.7 |

Nc1nc(F)cs1:

| ion formed | atom | proton affinity (kcal/mol) |
| --- | --- | --- |
| Nc1[nH+]c(F)cs1 | N | 212.9 |
| [NH3+]c1nc(F)cs1 | N | 193.6 |

Nc1nc(O)cs1:

| ion formed | atom | proton affinity (kcal/mol) |
| --- | --- | --- |
| Nc1[nH+]c(O)cs1 | N | 219.1 |
| [NH3+]c1nc(O)cs1 | N | 197.4 |
| Nc1nc([OH2+])cs1 | O | 178.1 |

Nc1nc(S)cs1:

| ion formed | atom | proton affinity (kcal/mol) |
| --- | --- | --- |
| Nc1[nH+]c(S)cs1 | N | 221.0 |
| [NH3+]c1nc(S)cs1 | N | 197.6 |
| Nc1nc([SH2+])cs1 | S | 192.0 |